Conformers, computed (isolated molecules, atoms numbered as in the SMILES, hydrogens last, from a machine-learned potential, ±0.004 eV)

**C(=C/[C@@]12NCCC[C@@H]1COCO2)/[C@H]1CCCCCO1**

conformer: shape, relative energy (eV)
1: C1-C2-C3-N4 52°; C2-C1-C13-C14 123°; C2 on C3 axial; O12 on C3 equatorial; C9 on C8 axial; C2 on C3 equatorial; N4 on C3 axial; C7 on C8 equatorial, 0.000
2: C1-C2-C3-N4 46°; C2-C1-C13-C14 132°; C2 on C3 axial; O12 on C3 equatorial; C9 on C8 axial; C2 on C3 equatorial; N4 on C3 axial; C7 on C8 equatorial, 0.004
3: C1-C2-C3-N4 78°; C2-C1-C13-C14 166°; hydrogen bond N4-H···O19 2.16 Å, 0.029
4: C1-C2-C3-N4 171°; C2-C1-C13-C14 105°; C2 on C3 axial; O12 on C3 equatorial; C9 on C8 axial; C2 on C3 equatorial; N4 on C3 axial; C7 on C8 equatorial, 0.036
5: C1-C2-C3-N4 -159°; C2-C1-C13-C14 106°, 0.071

**C(=C/[C@@]12NCCC[C@H]1COCO2)/[C@H]1CCCCCO1**

1: C1-C2-C3-N4 62°; C2-C1-C13-C14 104°; C2 on C3 axial; O12 on C3 equatorial; C9 on C8 equatorial; C2 on C3 axial; N4 on C3 equatorial; C7 on C8 equatorial, 0.000
2: C1-C2-C3-N4 60°; C2-C1-C13-C14 104°; C2 on C3 axial; O12 on C3 equatorial; C9 on C8 equatorial; C2 on C3 axial; N4 on C3 equatorial; C7 on C8 equatorial, 0.029
3: C1-C2-C3-N4 58°; C2-C1-C13-C14 100°, 0.211
4: C1-C2-C3-N4 77°; C2-C1-C13-C14 -47°; C2 on C3 axial; O12 on C3 equatorial; C9 on C8 equatorial; C2 on C3 axial; N4 on C3 equatorial; C7 on C8 equatorial, 0.250

**C(=C/[C@@H]1C[C@@H]1/N=N/[C@@H]1CN[C@@H]1Nc1ncco1)/c1nnon1**

1: C1-C2-C3-C4 -151°; C4-C5-N6-N7 149°; N6-N7-C8-C9 -119°; N10-C11-N12-C13 75°; C11-N12-C13-N14 16°, 0.000
2: C1-C2-C3-C4 -171°; C4-C5-N6-N7 155°; N6-N7-C8-C9 27°; N10-C11-N12-C13 -170°; C11-N12-C13-N14 159°, 0.007
3: C1-C2-C3-C4 131°; C4-C5-N6-N7 145°; N6-N7-C8-C9 154°; N10-C11-N12-C13 179°; C11-N12-C13-N14 -21°, 0.140
4: C1-C2-C3-C4 133°; C4-C5-N6-N7 155°; N6-N7-C8-C9 -141°; N10-C11-N12-C13 -171°; C11-N12-C13-N14 152°, 0.156